# Computed geometry (gas phase, Å, at the energy minimum)

## c1cc2ccc3c(c2nn1)CCCCCC3, C14H16N2

32
C14H16N2
N -0.3327 2.4426 -1.2784
N 0.2091 3.5782 -1.6138
H 0.3571 -2.3516 -2.4545
H -0.1888 -3.8763 -0.8662
C 1.1065 2.2862 0.6741
H -1.6294 -2.9204 -0.6453
C 1.6670 3.5147 0.2953
H -0.4438 -3.6029 1.4457
C 0.0217 -1.8458 -1.5481
C -0.5382 -2.8871 -0.5660
C -1.6004 0.0059 -0.7998
H -1.7744 -1.2197 -2.5469
H 0.9490 -2.6547 0.9685
C -0.1493 -0.1669 1.2523
H 2.2874 1.9248 2.4508
H -0.5677 -1.6411 2.7055
C -0.5610 0.5397 0.1405
H -0.4695 -0.0483 -2.6223
H 2.4523 3.9714 0.8824
C -0.9693 -0.7627 -1.9663
H -2.2774 -0.6519 -0.2565
H -2.1869 0.8292 -1.2011
H -1.8219 -1.4954 1.4992
H 1.1879 -0.2212 2.9436
C 0.8881 0.3533 2.0759
C 1.5044 1.5428 1.8096
H 1.5760 5.0548 -1.1995
C -0.7397 -1.5002 1.6370
C 0.0818 1.7811 -0.1588
H 0.9124 -1.3833 -1.1153
C 1.1910 4.1111 -0.8420
C -0.1415 -2.7060 0.9003

Rotational constants (GHz): 1.034, 0.422, 0.332

## c1cc2ccc3c(c2nn1)CNCC3, C11H11N3

25
C11H11N3
C -0.7672 0.8741 0.2353
H 1.0682 0.9860 3.1231
H -1.7547 0.0940 -3.3033
H -1.7156 2.5348 -0.7043
H -3.2800 1.3007 -2.0611
C -0.3337 1.2605 1.5346
C 2.5920 -0.9854 1.9561
H -2.7473 1.6510 0.4160
C -0.5057 -0.5297 -1.8346
H 2.9796 -0.7485 2.9377
H -0.9565 -1.5297 -1.7488
H -0.8921 2.0289 2.0544
C -1.9843 1.5350 -0.3563
C 1.4690 -0.3222 1.4451
H 0.3729 -0.6373 -2.4666
N 1.6959 -1.6732 -0.5640
C 0.7503 0.6872 2.1333
H -2.9975 -0.1885 -1.1463
H 4.0517 -2.4932 1.4974
N -1.4133 0.4468 -2.4205
N 2.7383 -2.2775 -0.0659
C 3.1821 -1.9422 1.1709
C 1.0520 -0.7100 0.1520
C -2.5238 0.7304 -1.5244
C -0.0804 -0.0922 -0.4596

Rotational constants (GHz): 1.521, 0.550, 0.410

## c1cc2ccc3nc(OC[C@@]45CCCCC[C@@H]4CC5)ccc3c2o1, C21H23NO2

47
C21H23NO2
C -0.7896 0.9502 -2.7328
H 0.1154 -1.0498 -4.2851
H -1.5672 -4.6646 4.3624
H 3.0186 -0.7148 -3.7058
C 2.0587 2.1325 -2.2912
H 3.1289 2.2808 -2.1230
C 0.0342 -0.6564 -1.0320
C 0.3657 0.0393 -2.3316
C 0.1586 3.1139 -3.7339
H -0.9234 -1.1795 -1.0866
H 0.8008 -1.3877 -0.7702
H 2.0255 0.4673 -4.5614
O -0.0242 0.3397 -0.0028
H -0.6447 1.2583 4.3224
H -1.6027 2.0810 -4.3451
C -0.6087 1.8169 -3.9786
H 1.5542 2.5214 -1.4011
H -1.9327 -3.6833 7.2701
H 0.0073 3.7772 -4.5886
H -1.6577 0.2993 -2.8772
H -1.0334 1.6026 -1.8901
C 0.7934 -0.9627 -3.4371
C 2.0881 -0.1521 -3.6696
H 0.9825 -1.9601 -3.0399
C -0.8740 -0.8301 3.7919
C -0.6153 0.5356 3.5192
C -0.3090 -0.0985 1.2361
C -1.5856 -1.5458 7.1853
H -0.1251 1.9322 1.9648
C -1.0809 -3.1360 2.9554
H 2.3664 0.1697 -1.5457
C -1.4285 -2.7041 5.2891
H 2.0855 3.9611 -3.3879
H -1.6967 -1.1327 8.1707
C 1.6571 2.9632 -3.5065
N -0.5379 -1.3638 1.4463
C -1.6938 -2.8029 6.7004
H -0.1352 1.2468 -4.7831
H 2.1196 2.5467 -4.4050
H -1.0310 -3.7961 2.1017
H -0.2847 3.6187 -2.8697
C -1.1799 -1.3645 5.0548
O -1.2718 -0.6428 6.2034
C -0.8264 -1.7554 2.7247
C 1.8089 0.6320 -2.3642
C -1.3770 -3.6121 4.2068
C -0.3324 0.9094 2.2406

Rotational constants (GHz): 0.759, 0.093, 0.087

## c1cc2ccc3nc(OC[C@@]45CCCCC[C@H]4CC5)ccc3c2o1, C21H23NO2

47
C21H23NO2
H 0.0175 -2.7436 -1.6396
H -0.4325 -4.0905 1.9976
C -0.3191 -0.9755 0.5820
H 2.0012 -2.6471 -0.3097
C 0.7548 -4.3770 -0.4570
C -1.7522 3.1122 -1.3621
C 1.3324 6.6596 -1.9357
C 2.2882 4.4245 -0.9024
H -0.8819 -4.2232 -1.8357
O -0.7619 5.8422 -2.1276
C -1.8786 -2.0070 2.2498
H 2.6008 2.4610 -0.1080
C -1.4951 -3.0916 -0.1352
O -1.3491 -0.1754 -0.0147
H 1.8976 -2.1444 1.9459
H -2.6520 -2.7703 2.3313
H 2.1622 7.3418 -1.9879
C -0.4035 -3.5884 -1.0868
H -0.1174 -1.4213 3.4328
C 1.8017 -3.5375 0.2907
H -2.3364 -1.0222 2.3175
N 0.2444 1.4564 -0.2738
C -2.0416 1.8453 -0.9559
H -2.5132 3.7558 -1.7805
H -0.4066 7.7864 -2.7472
H 0.4753 -1.1261 -0.1471
H 1.2728 -4.8880 -1.2710
C -0.9624 -2.2729 1.0258
H 0.1091 -0.4283 1.4225
C -0.4246 3.5880 -1.2271
H 3.3148 4.7396 -0.7799
H 2.7410 -4.0922 0.3120
H 1.8988 -3.8197 2.4407
H -3.0316 1.4213 -1.0282
C 1.8975 3.1639 -0.5299
H -2.2303 -2.5147 -0.7004
C 0.0221 4.8689 -1.5925
C 0.0637 6.9182 -2.3241
H 0.3635 -5.1669 0.1899
C -0.9892 1.0583 -0.4089
H -0.8693 -2.8873 4.0819
H -2.0206 -3.9558 0.2824
C -0.0416 -3.0698 1.9848
C 1.4498 -3.1182 1.7339
C 0.5521 2.7262 -0.6790
C 1.3260 5.3053 -1.4476
C -0.6764 -2.3202 3.1738

Rotational constants (GHz): 0.622, 0.102, 0.098

## c1cc2ccc3nc[nH]c3c2cn1, C10H7N3

20
C10H7N3
C 1.9350 2.4217 0.5630
H 2.5260 3.3198 0.6749
H -2.6676 -0.0862 -1.9766
N 2.3563 1.3519 1.2819
H 0.5535 3.2933 -0.8088
C -1.1625 -3.0783 0.2633
N -0.1312 -2.3297 0.7640
C 0.5168 0.1026 0.3518
H 2.0105 -0.6043 1.7501
C -0.2501 -1.0780 0.2109
C -1.3714 -1.1497 -0.6069
H -1.3710 2.0204 -1.7848
C -1.0744 1.1381 -1.2344
H 0.5731 -2.6475 1.4034
H -1.2961 -4.1094 0.5430
C 0.8376 2.4046 -0.2618
C 1.6596 0.2417 1.1673
N -1.9295 -2.4141 -0.5596
C 0.0792 1.2230 -0.3958
C -1.7939 -0.0197 -1.3448

Rotational constants (GHz): 1.900, 0.687, 0.504

## c1cc2ccc3nccnc3c2cn1, C11H7N3

21
C11H7N3
C 0.9257 1.8708 -0.3858
N 1.4857 0.7535 -2.4258
C 0.7294 -1.4912 -2.7199
C -1.1114 -1.5683 1.0295
C -1.6289 -0.4782 2.9664
C 1.4063 -0.3390 -3.1584
N 0.1333 -1.5576 -1.5462
H 1.4515 2.7338 -0.7685
C -0.4267 -0.4466 0.5209
C -0.9896 0.6736 2.5709
C 0.3287 1.8732 0.8314
H -0.9693 1.5406 3.2167
C 0.2028 -0.4498 -0.7773
H 1.8874 -0.3228 -4.1277
N -1.6974 -1.5978 2.2128
H 0.3632 2.7527 1.4601
C -0.3613 0.7115 1.3142
H -2.1182 -0.5317 3.9295
C 0.8763 0.7070 -1.2192
H 0.6807 -2.3698 -3.3501
H -1.1685 -2.4640 0.4264

Rotational constants (GHz): 1.653, 0.580, 0.430